Isomers, calculated (isolated molecules, 298.15 K)

C13H24S (±1 kJ/mol):

isomer: enthalpy above the lowest of these (kJ/mol)
C=C[C@H](S/C=C\C(C)(C)C)C(C)(C)C: 9
C=C[C@H](S/C=C/C(C)(C)C)C(C)(C)C: 0

C8H13NO3 (±0.9 kJ/mol):

CCCOC(=O)[C@H]1C[C@@H]1C(N)=O: 0
CCCOC(=O)[C@H]1C[C@H]1C(N)=O: 12

C12H17O3P (±3 kJ/mol):

COP(=O)(/C=C/CCc1ccccc1)OC: 0
CC(=O)O[C@H](COc1ccccc1)P(C)C: 188
CP(C)[C@H](O)CC(=O)COc1ccccc1: 239

C8H17NO3S (±1 kJ/mol):

CO[C@H]1CCCCC[C@@H]1S(N)(=O)=O: 3
CO[C@H]1CCCCC[C@H]1S(N)(=O)=O: 0